**Geometry (computed, gas phase, Å, at the energy minimum)**

CC(=O)NCC[C@H](Br)C=O, C6H10BrNO2:

20
C6H10BrNO2
H -1.04 -0.43 -2.24
H 0.75 -0.85 1.11
C -0.35 -1.64 -0.61
C 1.45 2.61 -0.15
H 2.30 2.32 0.47
C -0.77 -0.29 -1.19
Br 0.61 -3.27 1.55
O -0.29 1.40 0.96
H -1.15 -2.35 -0.76
C 0.39 1.54 -0.05
O -2.38 -1.33 1.31
H -1.04 -0.97 2.77
N 0.26 0.73 -1.13
H -1.65 0.08 -0.66
C -0.05 -1.54 0.87
H 1.04 3.54 0.25
H 1.80 2.77 -1.17
H 0.83 0.90 -1.93
H 0.54 -2.01 -1.13
C -1.26 -1.24 1.73

Rotational constants (GHz): 1.566, 0.473, 0.445

CC(=O)NCC[C@H](Br)c1ccc(C)cc1, C12H16BrNO:

31
C12H16BrNO
H -2.67 1.27 1.22
C 1.25 -0.49 2.50
N -0.88 0.37 1.72
H 2.13 -1.65 -1.14
C -0.31 1.30 -1.49
H 3.98 0.12 -0.76
H 3.82 0.39 -2.49
H -0.29 -2.05 -1.00
C 0.08 -1.04 -1.15
H 1.53 -0.44 3.55
H -2.82 0.75 -1.27
H 1.63 0.39 1.98
H -0.32 0.98 1.15
C -0.82 0.02 -1.27
H -2.79 -0.07 2.35
C -2.29 -0.18 -1.07
H 3.69 1.75 -1.38
C 1.96 0.47 -1.42
C 1.45 -0.82 -1.23
H -1.00 2.13 -1.59
C -0.25 -0.62 2.41
H 1.43 2.53 -1.72
H -3.74 -0.87 0.34
C -2.30 0.27 1.44
H -2.18 -1.66 0.50
C -2.66 -0.70 0.31
O -0.85 -1.54 2.93
C 1.06 1.52 -1.55
H 1.70 -1.38 2.08
C 3.44 0.70 -1.52
Br -2.99 -1.43 -2.42

Rotational constants (GHz): 0.528, 0.344, 0.241

CC(=O)NCC[C@H](N)Br, C5H11BrN2O:

20
C5H11BrN2O
O 0.44 -1.58 1.85
H 0.05 -0.13 -1.61
C 0.13 1.02 0.98
H -0.38 1.98 0.91
Br -0.68 2.23 -1.89
H 1.83 0.04 0.10
H -1.75 0.19 0.45
N -0.87 -0.02 0.89
H 0.62 0.95 1.95
N 1.72 0.72 -2.46
C -1.77 -2.24 1.25
C -0.63 -1.27 1.36
H 1.84 1.80 -0.06
C 0.69 0.75 -1.51
H -2.60 -1.87 0.65
H 2.30 1.54 -2.41
H -2.13 -2.46 2.25
H 1.39 0.59 -3.40
C 1.21 0.92 -0.10
H -1.41 -3.17 0.81

Rotational constants (GHz): 1.916, 0.543, 0.490

CC(=O)O[C@H](Br)CCC#N, C6H8BrNO2:

18
C6H8BrNO2
C 0.57 -1.50 0.30
O -2.65 0.89 0.83
N 3.48 -2.65 -1.18
C 1.91 -0.87 -0.08
C -1.78 1.21 0.06
H -1.46 2.03 -1.87
C -0.41 -0.52 0.88
H -2.81 2.75 -0.96
C 2.80 -1.85 -0.69
H 0.73 -2.30 1.02
O -0.60 0.53 -0.03
C -1.81 2.35 -0.90
H -1.13 3.12 -0.53
H -1.36 -0.97 1.14
Br 0.25 0.21 2.58
H 0.11 -1.93 -0.59
H 2.40 -0.45 0.80
H 1.75 -0.05 -0.79

Rotational constants (GHz): 1.149, 0.579, 0.421

CC(=O)O[C@H](Br)CCC(C)(C)C, C9H17BrO2:

29
C9H17BrO2
C 1.78 -0.55 2.28
O -0.51 0.34 -2.31
H -2.01 -0.67 0.43
Br -3.20 -0.27 -2.19
H 1.45 1.35 -3.56
C -1.35 -0.50 -1.57
C -1.24 -0.12 -0.11
H 2.01 -0.28 3.32
H -0.69 1.83 1.87
H 1.02 1.95 1.42
H -0.64 -1.83 2.66
H 2.54 -0.09 1.64
H 1.22 0.44 -5.08
C 0.72 0.89 -4.23
C 0.14 -0.45 0.43
H 1.87 -1.63 2.18
O -0.30 -1.26 -3.89
H 0.04 1.67 -4.58
C 0.31 1.44 2.08
H -0.39 -0.56 3.86
H 0.32 -1.53 0.33
H 0.90 0.05 -0.18
H -1.12 -1.54 -1.77
C -0.07 -0.15 -3.51
C -0.64 -0.75 2.82
H -1.47 0.94 -0.01
H -1.65 -0.38 2.64
H 0.56 1.71 3.11
C 0.38 -0.07 1.90

Rotational constants (GHz): 0.854, 0.348, 0.274